# Heats of reaction, computed (isolated molecules, 298.15 K, machine-learned potential, ±3 kJ/mol)

reaction: ΔH (kJ/mol) | Gibbs energy of reaction (kJ/mol)
CCC(Cl)N(C)C + O (water) ⇌ CCC(O)N(C)C + Cl (hydrogen chloride): 29 | 32
OCc1csc(Br)n1 + ClCl (chlorine) ⇌ OC(Cl)c1csc(Br)n1 + Cl (hydrogen chloride): -136 | -132
CC(=O)Nc1ccc(C#N)cn1 + ClCl (chlorine) ⇌ N#Cc1ccc(NC(=O)CCl)nc1 + Cl (hydrogen chloride): -108 | -103
C#Cc1ccc(P(C)C)[nH]1 + O[N+](=O)[O-] (nitric acid) ⇌ C#Cc1cc([N+](=O)[O-])c(P(C)C)[nH]1 + O (water): -126 | -118
O=C1NC(Cl)C1c1ccc(Cl)cc1 + O[N+](=O)[O-] (nitric acid) ⇌ O=C1NC(Cl)C1c1ccc(Cl)c([N+](=O)[O-])c1 + O (water): -95 | -89
OCc1ccc(S)cc1 ⇌ O=Cc1ccc(S)cc1 + [H][H] (hydrogen): 56 | 23